## Reaction enthalpies from bond strengths, calculated (gas phase, 298.15 K, bond dissociation enthalpies in kcal/mol, from a machine-learned potential, ±0.5 kcal/mol)

CC(CCC#N)N(C)C + S (hydrogen sulfide) -> N#CCS + CC(C)N(C)C: ΔH 10.0 kcal/mol
  broken: C-C in CC(CCC#N)N(C)C 84.7, S-H in S (hydrogen sulfide) 90.9
  formed: C-S in N#CCS 64.4, C-H in CC(C)N(C)C 101.2

CC(CCC(=O)O)C(=O)O + OO (hydrogen peroxide) -> CC(CCO)C(=O)O + O=C(O)O: ΔH -62.2 kcal/mol
  broken: C-C in CC(CCC(=O)O)C(=O)O 94.0, O-O in OO (hydrogen peroxide) 50.1
  formed: C-O in CC(CCO)C(=O)O 95.1, C-O in O=C(O)O 111.2